Computed reaction energies (isolated molecules, 298.15 K, machine-learned potential, ±3 kJ/mol)

reaction,type,ΔH (kJ/mol),Gibbs energy of reaction (kJ/mol)
OCCC=Cc1cccc(F)c1 + ClCl → OCC(Cl)C=Cc1cccc(F)c1 + Cl,chlorination of a saturated carbon,-128,-125
OCCC=Cc1cccc(F)c1 + O[N+](=O)[O-] → O=[N+]([O-])c1ccc(C=CCCO)cc1F + O,nitration of the aromatic ring with nitric acid,-97,-91